Electron affinities of radicals, computed (isolated molecules, 298.15 K, from a machine-learned potential, ±0.5 kcal/mol):

radical	anion	electron affinity (kcal/mol)
CCN1CCO[C](S(C)(=O)=O)C1	CCN1CCO[C-](S(C)(=O)=O)C1	38.9
[CH2]S(=O)(=O)C1CN(CC)CCO1	[CH2-]S(=O)(=O)C1CN(CC)CCO1	53.5
CC(C)(C)C1CN(C([O])=O)CCO1	CC(C)(C)C1CN(C(=O)[O-])CCO1	80.3